Calculated bond lengths and angles (isolated molecules, atoms numbered as in the SMILES, hydrogens last):

O=[N+]([O-])[C@@H]1C=CC1

bond   length (Å)
O1=N2  1.220
N2-O3  1.222
N2-C4  1.494
C4-C5  1.501
C5=C6  1.339
C6-C7  1.515
C7-C4  1.559

angle     value (degrees)
O1-N2-O3  125.5
O1-N2-C4  118.2
O3-N2-C4  116.2
N2-C4-C5  116.7
N2-C4-C7  112.8
C5-C4-C7  86.9
C4-C5-C6  93.4
C5-C6-C7  94.9
C6-C7-C4  84.6

O=[N+]([O-])c1ccc(C2=C[C@@H](C3CC3)C2)cc1

bond     length (Å)
O1=N2    1.223
N2-O3    1.223
N2-C4    1.466
C4:C5    1.385
C5:C6    1.388
C6:C7    1.398
C7-C8    1.455
C8=C9    1.348
C9-C10   1.515
C10-C11  1.499
C11-C12  1.502
C12-C13  1.506
C10-C14  1.566
C7:C15   1.401
C15:C16  1.384
C16:C4   1.389
C14-C8   1.516
C13-C11  1.502

angle      value (degrees)
O1-N2-O3   124.7
O1-N2-C4   117.6
O3-N2-C4   117.7
N2-C4-C5   118.9
N2-C4-C16  118.9
C5-C4-C16  122.3
C4-C5-C6   118.4
C5-C6-C7   120.9
C6-C7-C8   119.8
C6-C7-C15  119.0
C8-C7-C15  121.2
C7-C8-C9   135.0
C7-C8-C14  130.9
C9-C8-C14  94.1